## Conformers, calculated (gas phase, atoms numbered as in the SMILES, hydrogens last, ±0.4 kJ/mol)

### O=C(Cc1ccccc1)[C@@H]1CS[C@@]23CCC[C@@H]2COC[C@H]3C1

| conformer | shape | relative energy (kJ/mol) |
| --- | --- | --- |
| 1 | O1-C2-C3-C4 118°; C2-C3-C4-C5 -75°; O1-C2-C10-C11 48°; C2 on C10 equatorial; C14 on C13 axial; C17 on C13 equatorial; C20 on C21 axial; S12 on C13 axial; C14 on C13 equatorial; C16 on C17 axial; C22 on C21 equatorial | 0.00 |
| 2 | O1-C2-C3-C4 124°; C2-C3-C4-C5 106°; O1-C2-C10-C11 103°; C2 on C10 equatorial; C14 on C13 axial; C17 on C13 equatorial; C20 on C21 axial; S12 on C13 axial; C14 on C13 equatorial; C16 on C17 axial; C22 on C21 equatorial | 5.17 |
| 3 | O1-C2-C3-C4 118°; C2-C3-C4-C5 -76°; O1-C2-C10-C11 48° | 18.55 |

### O=C(Cc1ccccc1)[C@@H]1CS[C@@]23CCC[C@H]2COC[C@H]3C1

| conformer | shape | relative energy (kJ/mol) |
| --- | --- | --- |
| 1 | O1-C2-C3-C4 119°; C2-C3-C4-C5 100°; O1-C2-C10-C11 46°; C2 on C10 equatorial; C14 on C13 axial; C17 on C13 equatorial; C20 on C21 axial; S12 on C13 axial; C14 on C13 equatorial; C16 on C17 equatorial; C22 on C21 equatorial | 0.00 |
| 2 | O1-C2-C3-C4 -105°; C2-C3-C4-C5 -113°; O1-C2-C10-C11 37°; C2 on C10 equatorial; C14 on C13 axial; C17 on C13 equatorial; C20 on C21 axial; S12 on C13 axial; C14 on C13 equatorial; C16 on C17 equatorial; C22 on C21 equatorial | 2.47 |
| 3 | O1-C2-C3-C4 83°; C2-C3-C4-C5 130°; O1-C2-C10-C11 4°; C2 on C10 equatorial; C14 on C13 axial; C17 on C13 equatorial; C20 on C21 axial; S12 on C13 axial; C14 on C13 equatorial; C16 on C17 equatorial; C22 on C21 equatorial | 5.15 |
| 4 | O1-C2-C3-C4 -4°; C2-C3-C4-C5 89°; O1-C2-C10-C11 76°; C2 on C10 equatorial; C14 on C13 axial; C17 on C13 equatorial; C20 on C21 axial; S12 on C13 axial; C14 on C13 equatorial; C16 on C17 equatorial; C22 on C21 equatorial | 9.87 |

### C#CCC[C@@H](CN)CCO

| conformer | shape | relative energy (kJ/mol) |
| --- | --- | --- |
| 1 | C2-C3-C4-C5 -172°; C3-C4-C5-C6 173°; C4-C5-C6-N7 -161°; C5-C6-N7-H19 179°; C4-C5-C8-C9 173°; hydrogen bond O10-H···N7 1.85 Å | 0.00 |
| 2 | C2-C3-C4-C5 85°; C3-C4-C5-C6 176°; C4-C5-C6-N7 176°; C5-C6-N7-H19 176°; C4-C5-C8-C9 -72°; hydrogen bond O10-H···N7 1.95 Å | 8.33 |
| 3 | C2-C3-C4-C5 -55°; C3-C4-C5-C6 -179°; C4-C5-C6-N7 -178°; C5-C6-N7-H19 179°; C4-C5-C8-C9 -68° | 11.43 |
| 4 | C2-C3-C4-C5 57°; C3-C4-C5-C6 55°; C4-C5-C6-N7 45°; C5-C6-N7-H19 -172°; C4-C5-C8-C9 -56°; hydrogen bond N7-H···O10 2.07 Å | 11.93 |
| 5 | C2-C3-C4-C5 57°; C3-C4-C5-C6 56°; C4-C5-C6-N7 63°; C5-C6-N7-H19 -71°; C4-C5-C8-C9 178° | 13.17 |